Calculated electron affinities of radicals (gas phase, 298.15 K, from a machine-learned potential, ±1.9 kJ/mol)

radical,anion,electron affinity (kJ/mol)
N#C[C]1COC(S)C1,N#C[C-]1COC(S)C1,178
NC(C[S])CC(F)(F)F,NC(C[S-])CC(F)(F)F,241
[CH2]S(=O)C(=O)C=O,[CH2-]S(=O)C(=O)C=O,253
N#CC1COC([S])C1,N#CC1COC([S-])C1,270
[C]#CCC=NCC,[C-]#CCC=NCC,296